**Enthalpies of isomers (calculated, gas phase, 298.15 K, ±1 kJ/mol)**

C13H13NO4:

isomer: relative enthalpy (kJ/mol)
CC(=O)C/C=C/C(=O)Cc1ccc([N+](=O)[O-])cc1: 0.0
CC(=O)C/C=C\C(=O)Cc1ccc([N+](=O)[O-])cc1: 2.0

C7H5F2N5S:

FC(F)c1nsc(/C=C/c2nc[nH]n2)n1: 0.0
FC(F)c1nsc(/C=C\c2nc[nH]n2)n1: 4.1

C7H11Br:

C=C(C)[C@@H]1CC[C@H]1Br: 0.0
C=C(C)[C@@H]1CC[C@@H]1Br: 7.2